Bond lengths and angles, calculated (gas phase, atoms numbered as in the SMILES, hydrogens last):

CO/C(Cc1cccs1)=N/Cc1ccc(Cl)cc1

bond: length (Å)
C1-O2: 1.427
O2-C3: 1.348
C3-C4: 1.508
C4-C5: 1.503
C5:C6: 1.366
C6:C7: 1.422
C7:C8: 1.364
C8:S9: 1.714
C3=N10: 1.267
N10-C11: 1.455
C11-C12: 1.513
C12:C13: 1.394
C13:C14: 1.389
C14:C15: 1.388
C15-Cl16: 1.733
C15:C17: 1.387
C17:C18: 1.390
S9:C5: 1.723
C18:C12: 1.393

angle: value (degrees)
C1-O2-C3: 115.7
O2-C3-C4: 109.4
O2-C3-N10: 120.7
C4-C3-N10: 129.9
C3-C4-C5: 111.9
C4-C5-C6: 127.1
C4-C5-S9: 122.1
C6-C5-S9: 110.8
C5-C6-C7: 113.1
C6-C7-C8: 112.2
C7-C8-S9: 111.8
C8-S9-C5: 92.1
C3-N10-C11: 118.7
N10-C11-C12: 113.7

C=CCCC[N+](C)(C)[O-]

bond: length (Å)
C1=C2: 1.332
C2-C3: 1.497
C3-C4: 1.531
C4-C5: 1.512
C5-N6: 1.502
N6-C7: 1.484
N6-C8: 1.483
N6-O9: 1.367

angle: value (degrees)
C1-C2-C3: 124.7
C2-C3-C4: 112.6
C3-C4-C5: 111.1
C4-C5-N6: 112.6
C5-N6-C7: 110.8
C5-N6-C8: 108.2
C5-N6-O9: 110.4
C7-N6-C8: 109.0
C7-N6-O9: 109.3
C8-N6-O9: 109.1

CN(C)COC(=O)CC(N)=O

bond: length (Å)
C1-N2: 1.453
N2-C3: 1.453
N2-C4: 1.408
C4-O5: 1.479
O5-C6: 1.332
C6=O7: 1.212
C6-C8: 1.507
C8-C9: 1.526
C9-N10: 1.351
C9=O11: 1.215

angle: value (degrees)
C1-N2-C3: 112.1
C1-N2-C4: 113.8
C3-N2-C4: 114.4
N2-C4-O5: 113.3
C4-O5-C6: 117.1
O5-C6-O7: 124.5
O5-C6-C8: 111.4
O7-C6-C8: 124.2
C6-C8-C9: 115.7
C8-C9-N10: 115.8
C8-C9-O11: 120.3
N10-C9-O11: 123.9

O=[N+]([O-])[C@@H]1CCN[C@@H]2CC[C@@H]12

bond: length (Å)
O1=N2: 1.221
N2-O3: 1.222
N2-C4: 1.500
C4-C5: 1.536
C5-C6: 1.535
C6-N7: 1.471
N7-C8: 1.444
C8-C9: 1.538
C9-C10: 1.563
C10-C11: 1.542
C11-C4: 1.503
C11-C8: 1.519

angle: value (degrees)
O1-N2-O3: 125.1
O1-N2-C4: 117.4
O3-N2-C4: 117.4
N2-C4-C5: 109.4
N2-C4-C11: 112.9
C5-C4-C11: 105.2
C4-C5-C6: 112.3
C5-C6-N7: 112.2
C6-N7-C8: 105.8
N7-C8-C9: 128.4
N7-C8-C11: 111.5
C9-C8-C11: 87.5
C8-C9-C10: 86.1
C9-C10-C11: 85.9

O=[N+]([O-])[C@@H]1CCN[C@H]2CC[C@H]21

bond: length (Å)
O1=N2: 1.221
N2-O3: 1.223
N2-C4: 1.502
C4-C5: 1.517
C5-C6: 1.530
C6-N7: 1.458
N7-C8: 1.443
C8-C9: 1.542
C9-C10: 1.549
C10-C11: 1.545
C11-C4: 1.523
C11-C8: 1.558

angle: value (degrees)
O1-N2-O3: 125.1
O1-N2-C4: 117.4
O3-N2-C4: 117.5
N2-C4-C5: 111.0
N2-C4-C11: 108.8
C5-C4-C11: 111.8
C4-C5-C6: 107.6
C5-C6-N7: 113.7
C6-N7-C8: 114.1
N7-C8-C9: 120.3
N7-C8-C11: 121.1
C9-C8-C11: 88.2
C8-C9-C10: 87.7
C9-C10-C11: 88.5

NC(=O)c1ccnc2ccccc12

bond: length (Å)
N1-C2: 1.362
C2=O3: 1.215
C2-C4: 1.500
C4:C5: 1.373
C5:C6: 1.412
C6:N7: 1.311
N7:C8: 1.365
C8:C9: 1.415
C9:C10: 1.369
C10:C11: 1.412
C11:C12: 1.371
C12:C13: 1.418
C13:C4: 1.423
C13:C8: 1.420

angle: value (degrees)
N1-C2-O3: 122.5
N1-C2-C4: 114.5
O3-C2-C4: 123.0
C2-C4-C5: 120.0
C2-C4-C13: 121.3
C5-C4-C13: 118.7
C4-C5-C6: 119.4
C5-C6-N7: 123.9
C6-N7-C8: 117.5
N7-C8-C9: 117.2
N7-C8-C13: 123.3
C9-C8-C13: 119.5
C8-C9-C10: 120.3
C9-C10-C11: 120.3